# Calculated bonds broken and formed (isolated molecules, 298.15 K, bond dissociation enthalpies in kJ/mol, from a machine-learned potential, ±3 kJ/mol)

CC(C)(C)c1ccncc1[N+](=O)[O-] + ClCl → CC(C)(C)c1c(Cl)cncc1[N+](=O)[O-] + Cl
Broken: C-H in CC(C)(C)c1ccncc1[N+](=O)[O-] 466, Cl-Cl in ClCl 242
Formed: C-Cl in CC(C)(C)c1c(Cl)cncc1[N+](=O)[O-] 366, H-Cl in Cl 431
ΔH = 708 - 797 = -89 kJ/mol